Computed geometry and vibrations of O=[N+]([O-])c1cc(C[C@H]2CCC[C@@H]3CCCC[C@H]32)ccn1, C16H22N2O2 (gas phase, Å, at the energy minimum)

42
O=[N+]([O-])c1cc(C[C@H]2CCC[C@@H]3CCCC[C@H]32)ccn1 C16H22N2O2
C -2.353 0.362 -1.405
C -1.457 -0.806 -1.785
O 1.128 3.477 5.667
H 0.610 -4.092 -2.039
H -0.638 -3.915 -0.820
C 2.656 2.017 1.312
H -2.871 0.121 -0.472
H 1.219 -2.421 -0.315
N 2.335 3.249 3.344
C 1.334 -0.080 0.786
H -0.819 -0.473 -2.615
H -2.799 -2.453 -1.456
H -1.149 -1.718 0.117
N 0.770 2.544 4.980
H -1.686 -4.016 -3.032
H 0.313 0.565 3.266
H 3.181 1.931 0.371
C 1.064 1.249 2.903
H 0.392 2.184 -0.357
H 2.106 -0.212 0.026
H -1.496 2.199 -2.171
C -1.504 1.635 -1.238
C 2.938 3.077 2.166
H -3.125 0.517 -2.159
C -0.060 1.311 -0.830
H -2.866 -1.795 -3.085
C 1.436 2.344 3.662
H -0.747 0.330 0.916
C -0.537 -1.166 -0.608
H 1.121 -1.668 -1.900
H -0.664 -2.719 -3.621
H 3.677 3.820 1.900
C 0.527 -2.142 -1.111
O -0.104 1.736 5.275
H 1.312 -0.990 1.388
H -1.954 2.284 -0.485
C -1.177 -3.099 -2.733
C -2.186 -2.051 -2.269
C 1.700 1.073 1.674
C -0.144 -3.405 -1.652
H 0.548 1.085 -1.710
C -0.032 0.113 0.114

Frequencies (harmonic, cm-1): 19, 21, 32, 58, 73, 142, 147, 164, 194, 196, 220, 239, 286, 319, 359, 364, 395, 402, 409, 428, 438, 461, 524, 531, 540, 564, 596, 648, 716, 733, 770, 778, 794, 823, 838, 845, 859, 876, 882, 912, 923, 931, 939, 955, 966, 996, 1002, 1011, 1032, 1058, 1064, 1084, 1094, 1106, 1113, 1122, 1128, 1141, 1146, 1168, 1186, 1214, 1220, 1252, 1257, 1274, 1285, 1291, 1297, 1309, 1314, 1326, 1334, 1344, 1355, 1368, 1369, 1376, 1381, 1383, 1384, 1391, 1396, 1406, 1413, 1436, 1488, 1491, 1492, 1493, 1497, 1505, 1508, 1514, 1515, 1603, 1613, 1662, 2972, 2982, 3003, 3011, 3014, 3018, 3022, 3024, 3026, 3037, 3042, 3064, 3068, 3074, 3076, 3077, 3081, 3089, 3092, 3182, 3199, 3227
Zero-point energy: 956.4 kJ/mol
Entropy at 298.15 K (vibrations below 60 cm^-1 counted as 60): 557.6 J/(mol K)
Rotational constants (GHz): 0.740, 0.146, 0.145